## Enthalpies of isomers (calculated, gas phase, 298.15 K)

### C13H21NSi (±0.011 eV)

| isomer | ΔH relative to the lowest isomer listed (eV) |
| --- | --- |
| CN(/C=C\[Si](C)(C)C)Cc1ccccc1 | 0.222 |
| CN(/C=C/[Si](C)(C)C)Cc1ccccc1 | 0.000 |

### C11H15N3OS (±0.011 eV)

| isomer | ΔH relative to the lowest isomer listed (eV) |
| --- | --- |
| COc1ccncc1/N=N/[C@@H]1CCS[C@@H]1C | 0.035 |
| COc1ccncc1/N=N/[C@@H]1CCS[C@H]1C | 0.000 |

### C16H19ClN2O2S (±0.04 eV)

| isomer | ΔH relative to the lowest isomer listed (eV) |
| --- | --- |
| CSCC(=O)c1ccc(N[C@@H]2C[C@@H]3C[C@@H]3C2)c(Cl)c1/C=N/O | 2.391 |
| CSc1nc(C)c(CCOc2ccnc(CCO)c2)cc1Cl | 0.000 |

### C18H35NOP2 (±0.014 eV)

| isomer | ΔH relative to the lowest isomer listed (eV) |
| --- | --- |
| C#C[C@@H]1C[C@@](P(C)C)(C(C)(C)C)C[C@@H]1[P@@](COC)CN(C)C | 0.161 |
| C#C[C@@H]1C[C@](P(C)C)(C(C)(C)C)C[C@@H]1[P@@](COC)CN(C)C | 0.155 |
| C#C[C@@H]1C[C@@](P(C)C)(C(C)(C)C)C[C@H]1[P@@](COC)CN(C)C | 0.037 |
| C#C[C@@H]1C[C@@](P(C)C)(C(C)(C)C)C[C@H]1[P@](COC)CN(C)C | 0.000 |

### C11H11FN2O2 (±0.03 eV)

| isomer | ΔH relative to the lowest isomer listed (eV) |
| --- | --- |
| COC(=O)[C@@](N)(C#N)Cc1ccc(F)cc1 | 1.321 |
| CC(=O)NC[C@@](O)(C#N)c1ccc(F)cc1 | 0.899 |
| CC(=O)NCC(=O)/N=C/c1ccc(F)cc1 | 0.855 |
| NC[C@@H]1C(=O)NC(=O)[C@H]1c1ccc(F)cc1 | 0.088 |
| NC(=O)Nc1cc(F)c2c(c1C=O)CCC2 | 0.000 |

### C11H14N2O3 (±0.03 eV)

| isomer | ΔH relative to the lowest isomer listed (eV) |
| --- | --- |
| O=C(OC1CCC1)N(O)[C@@H]1Cc2c[nH]cc21 | 4.610 |
| CNc1cc(OC)c2c(c1)[C@@H]([N+](=O)[O-])CC2 | 3.688 |
| COC(=O)c1cc2c(c(NN)c1OC)CC2 | 3.141 |
| O=C(O/C=C/[C@@H]1CCCCN1)c1ccno1 | 2.902 |
| CC(=O)Nc1cc(C(C)C)cc([N+](=O)[O-])c1 | 2.662 |
| CC(=O)Oc1cc(C(N)=O)ccc1N(C)C | 0.342 |
| CC(=O)NCOc1cccc(NC(C)=O)c1 | 0.037 |
| CC(=O)c1nc(C(=O)O)cc(C(C)(C)C)n1 | 0.000 |

### C11H11NO2S (±0.011 eV)

| isomer | ΔH relative to the lowest isomer listed (eV) |
| --- | --- |
| C=C[C@@H](S/C=C\c1ccncc1)C(=O)O | 0.052 |
| C=C[C@@H](S/C=C/c1ccncc1)C(=O)O | 0.000 |

### C12H16O (±0.01 eV)

| isomer | ΔH relative to the lowest isomer listed (eV) |
| --- | --- |
| CC(C)CO/C=C\c1ccccc1 | 0.009 |
| CC(C)CO/C=C/c1ccccc1 | 0.000 |